Relaxed molecules, calculated positions (Å). Atoms in no particular order

atom x y z
H1 -1.306 3.130 0.478
C2 1.036 -1.455 -2.303
C3 1.158 1.348 1.746
H4 2.984 -2.050 -3.950
H5 1.539 -1.621 -4.874
H6 1.277 2.365 2.124
H7 -1.187 0.630 3.876
C8 0.494 -0.746 -1.129
H9 2.880 -0.449 -4.737
H10 -1.473 2.293 3.373
O11 0.868 -2.622 -2.567
H12 1.586 0.666 2.482
C13 -0.262 -1.403 -0.237
C14 -0.862 -0.835 0.969
C15 -1.594 -1.666 1.737
H16 -2.643 1.043 2.962
H17 -0.442 -2.457 -0.430
H18 -0.831 2.007 -0.794
Si19 -0.651 0.969 1.472
H20 -1.728 -2.709 1.467
O21 1.764 -0.621 -3.069
C22 -1.360 2.089 0.154
H23 -2.075 -1.334 2.647
H24 1.747 1.262 0.833
C25 2.326 -1.234 -4.233
H26 -2.408 1.851 -0.029
H27 0.738 0.302 -1.039
C28 -1.577 1.250 3.068

Bonds of each atom but hydrogen, with their lengths:
C2: C8 1.475, O11 1.208, O21 1.346
C3: H6 1.091, H12 1.091, Si19 1.868, H24 1.090
C8: C2 1.475, C13 1.341, H27 1.080
O11: C2 1.208
C13: C8 1.341, C14 1.462, H17 1.087
C14: C13 1.462, C15 1.348, Si19 1.885
C15: C14 1.348, H20 1.086, H23 1.082
Si19: C3 1.868, C14 1.885, C22 1.869, C28 1.866
O21: C2 1.346, C25 1.431
C22: H1 1.092, H18 1.089, Si19 1.869, H26 1.090
C25: H4 1.086, H5 1.086, H9 1.085, O21 1.431
C28: H7 1.091, H10 1.092, H16 1.091, Si19 1.866

Double bonds: C2=O11, C8=C13, C14=C15

SMILES: C=C(/C=C/C(=O)OC)[Si](C)(C)C

Atoms in the order of the SMILES: C15, C14, C13, C8, C2, O11, O21, C25, Si19, C28, C22, C3

---

atom x y z
C1 -0.718 0.110 1.723
C2 2.374 2.045 0.724
C3 -0.123 -1.854 0.130
C4 -0.860 -1.252 -1.027
C5 -0.388 -0.378 -1.968
S6 -2.530 -1.583 -1.286
C7 -1.382 0.022 -2.904
O8 -1.057 -2.181 2.301
H9 -3.513 -0.436 -3.200
H10 4.038 1.472 2.042
H11 2.861 2.763 0.083
H12 -1.203 0.698 -3.725
C13 -0.674 -1.390 1.471
H14 -1.406 0.559 1.004
H15 -1.119 0.255 2.725
H16 0.320 2.075 -0.118
C17 -2.593 -0.553 -2.653
C18 0.621 0.757 1.553
C19 3.011 1.386 1.736
C20 1.003 1.679 0.619
H21 0.923 -1.547 0.062
H22 0.636 -0.036 -1.979
H23 -0.168 -2.941 0.121
S24 1.948 0.329 2.566

Bonds of each atom but hydrogen, with their lengths:
C1: C13 1.522, H14 1.092, H15 1.089, C18 1.497
C2: H11 1.079, C19 1.365, C20 1.423
C3: C4 1.498, C13 1.522, H21 1.092, H23 1.088
C4: C3 1.498, C5 1.368, S6 1.722
C5: C4 1.368, C7 1.423, H22 1.080
S6: C4 1.722, C17 1.713
C7: C5 1.423, H12 1.078, C17 1.364
O8: C13 1.209
C13: C1 1.522, C3 1.522, O8 1.209
C17: S6 1.713, C7 1.364, H9 1.077
C18: C1 1.497, C20 1.367, S24 1.723
C19: C2 1.365, H10 1.075, S24 1.714
C20: C2 1.423, H16 1.080, C18 1.367
S24: C18 1.723, C19 1.714

Double bond: O8=C13
Aromatic bonds: C2:C19, C2:C20, C4:C5, C4:S6, C5:C7, S6:C17, C7:C17, C18:C20, C18:S24, C19:S24

SMILES: O=C(Cc1cccs1)Cc1cccs1

Atoms in the order of the SMILES: O8, C13, C1, C18, C20, C2, C19, S24, C3, C4, C5, C7, C17, S6